Calculated reaction energies (isolated molecules, 298.15 K, ±0.03 eV):

| reaction | type | ΔH (eV) | ΔG (eV) |
| --- | --- | --- | --- |
| C=CCOC(=O)NCC1CC1 + methane, C ⇌ propene, C=CC + COC(=O)NCC1CC1 | exchange of groups with methane | 0.161 | 0.059 |
| C=CCOC(=O)NCC1CC1 + bromine, BrBr ⇌ O=C(NCC1CC1)OCC(Br)CBr | addition of bromine to the C=C bond | -1.279 | -0.747 |
| c1cnc(-c2ccco2)nc1 + chlorine, ClCl ⇌ Clc1cnc(-c2ccco2)nc1 + hydrogen chloride, Cl | chlorination of the aromatic ring | -1.193 | -1.175 |
| c1cnc(-c2ccco2)nc1 + nitric acid, O[N+](=O)[O-] ⇌ O=[N+]([O-])c1coc(-c2ncccn2)c1 + water, O | nitration of the aromatic ring with nitric acid | -1.167 | -1.110 |
| CC(C)c1cnccc1Cl + nitric acid, O[N+](=O)[O-] ⇌ CC(C)c1c(Cl)ccnc1[N+](=O)[O-] + water, O | nitration of the aromatic ring with nitric acid | -1.064 | -0.995 |
| CC(C)c1cnccc1Cl + chlorine, ClCl ⇌ CC(CCl)c1cnccc1Cl + hydrogen chloride, Cl | chlorination of a saturated carbon | -1.229 | -1.201 |